Bond dissociation enthalpies (calculated, gas phase, 298.15 K, machine-learned potential, ±0.02 eV)

C=COCc1ccco1

{"bond": "C-H", "radicals_formed": "C=COCc1[c]cco1 + hydrogen atom ([H])", "bond_dissociation_enthalpy_ev": 5.228}
{"bond": "C-H", "radicals_formed": "C=COCc1cc[c]o1 + hydrogen atom ([H])", "bond_dissociation_enthalpy_ev": 5.211}
{"bond": "C-H", "radicals_formed": "C=COCc1c[c]co1 + hydrogen atom ([H])", "bond_dissociation_enthalpy_ev": 5.197}
{"bond": "C-H", "radicals_formed": "[CH]=COCc1ccco1 + hydrogen atom ([H])", "bond_dissociation_enthalpy_ev": 4.899}
{"bond": "C-H", "radicals_formed": "C=[C]OCc1ccco1 + hydrogen atom ([H])", "bond_dissociation_enthalpy_ev": 4.784}
{"bond": "C-C", "radicals_formed": "[CH2]OC=C + [c]1ccco1", "bond_dissociation_enthalpy_ev": 4.698}
{"bond": "C-O", "radicals_formed": "vinyl radical ([CH]=C) + [O]Cc1ccco1", "bond_dissociation_enthalpy_ev": 4.360}
{"bond": "C-H", "radicals_formed": "C=CO[CH]c1ccco1 + hydrogen atom ([H])", "bond_dissociation_enthalpy_ev": 3.657}
{"bond": "C-O", "radicals_formed": "C=C[O] + [CH2]c1ccco1", "bond_dissociation_enthalpy_ev": 2.082}

COC(=O)C=Cc1ccccc1

{"bond": "C-C", "radicals_formed": "[CH]=CC(=O)OC + phenyl radical ([c]1ccccc1)", "bond_dissociation_enthalpy_ev": 5.153}
{"bond": "C-H", "radicals_formed": "COC(=O)C=Cc1cc[c]cc1 + hydrogen atom ([H])", "bond_dissociation_enthalpy_ev": 4.899}
{"bond": "C-H", "radicals_formed": "COC(=O)C=Cc1c[c]ccc1 + hydrogen atom ([H])", "bond_dissociation_enthalpy_ev": 4.888}
{"bond": "C-H", "radicals_formed": "COC(=O)[C]=Cc1ccccc1 + hydrogen atom ([H])", "bond_dissociation_enthalpy_ev": 4.872}
{"bond": "C-H", "radicals_formed": "COC(=O)C=Cc1[c]cccc1 + hydrogen atom ([H])", "bond_dissociation_enthalpy_ev": 4.869}
{"bond": "C-C", "radicals_formed": "CO[C]=O + [CH]=Cc1ccccc1", "bond_dissociation_enthalpy_ev": 4.626}
{"bond": "C-H", "radicals_formed": "COC(=O)C=[C]c1ccccc1 + hydrogen atom ([H])", "bond_dissociation_enthalpy_ev": 4.580}
{"bond": "C-O", "radicals_formed": "methoxy radical (C[O]) + O=[C]C=Cc1ccccc1", "bond_dissociation_enthalpy_ev": 4.321}
{"bond": "C-H", "radicals_formed": "[CH2]OC(=O)C=Cc1ccccc1 + hydrogen atom ([H])", "bond_dissociation_enthalpy_ev": 4.286}
{"bond": "C-O", "radicals_formed": "methyl radical ([CH3]) + [O]C(=O)C=Cc1ccccc1", "bond_dissociation_enthalpy_ev": 3.803}

O=C(C=CCCl)CO

{"bond": "C-H", "radicals_formed": "O=C([C]=CCCl)CO + hydrogen atom ([H])", "bond_dissociation_enthalpy_ev": 4.800}
{"bond": "O-H", "radicals_formed": "[O]CC(=O)C=CCCl + hydrogen atom ([H])", "bond_dissociation_enthalpy_ev": 4.713}
{"bond": "C-H", "radicals_formed": "O=C(C=[C]CCl)CO + hydrogen atom ([H])", "bond_dissociation_enthalpy_ev": 4.700}
{"bond": "C-C", "radicals_formed": "O=[C]CO + [CH]=CCCl", "bond_dissociation_enthalpy_ev": 4.312}
{"bond": "C-C", "radicals_formed": "[CH]=CC(=O)CO + [CH2]Cl", "bond_dissociation_enthalpy_ev": 4.305}
{"bond": "C-O", "radicals_formed": "[CH2]C(=O)C=CCCl + hydroxyl radical ([OH])", "bond_dissociation_enthalpy_ev": 3.894}
{"bond": "C-C", "radicals_formed": "O=[C]C=CCCl + [CH2]O", "bond_dissociation_enthalpy_ev": 3.593}
{"bond": "C-H", "radicals_formed": "O=C(C=C[CH]Cl)CO + hydrogen atom ([H])", "bond_dissociation_enthalpy_ev": 3.504}
{"bond": "C-H", "radicals_formed": "O=C([CH]O)C=CCCl + hydrogen atom ([H])", "bond_dissociation_enthalpy_ev": 3.449}
{"bond": "C-Cl", "radicals_formed": "[CH2]C=CC(=O)CO + chlorine atom ([Cl])", "bond_dissociation_enthalpy_ev": 2.857}